**Heats of reaction, computed (gas phase, 298.15 K, ±0.5 kcal/mol)**

{"reaction": "COC(C)=[N+]=[N-] + chlorine, ClCl = COC(CCl)=[N+]=[N-] + hydrogen chloride, Cl", "type": "chlorination of a saturated carbon", "reaction_enthalpy_kcal_per_mol": -27.5}
{"reaction": "CS(=O)(=O)CC=[N+]=[N-] + chlorine, ClCl = [N-]=[N+]=CCS(=O)(=O)CCl + hydrogen chloride, Cl", "type": "chlorination of a saturated carbon", "reaction_enthalpy_kcal_per_mol": -23.3}
{"reaction": "CSC(C)=[N+]=[N-] + water, O = CSC(C)O + nitrogen, N#N", "type": "exchange of diazo nitrogen for water", "reaction_enthalpy_kcal_per_mol": -60.0}
{"reaction": "[N-]=[N+]=CCB(O)O + chlorine, ClCl = [N-]=[N+]=CC(Cl)B(O)O + hydrogen chloride, Cl", "type": "chlorination of a saturated carbon", "reaction_enthalpy_kcal_per_mol": -29.9}